Calculated reaction enthalpies from bond strengths (isolated molecules, 298.15 K, bond dissociation enthalpies in kcal/mol, ±0.6 kcal/mol)

CC(=O)Nc1cccc(C=CCS)c1 + Cl (hydrogen chloride) → SCC=CCl + CC(=O)Nc1ccccc1 (acetamidobenzene): ΔH 12.2 kcal/mol
  broken: C-C in CC(=O)Nc1cccc(C=CCS)c1 117.2, Cl-H in Cl (hydrogen chloride) 103.0
  formed: C-Cl in SCC=CCl 95.4, C-H in CC(=O)Nc1ccccc1 (acetamidobenzene) 112.6

C=Cc1ccncc1OC + CCl (chloromethane) → C (methane) + C=Cc1c(Cl)cncc1OC: ΔH -2.2 kcal/mol
  broken: H-C in C=Cc1ccncc1OC 112.3, C-Cl in CCl (chloromethane) 83.6
  formed: H-C in C (methane) 104.7, C-Cl in C=Cc1c(Cl)cncc1OC 93.4